Relaxed molecules, calculated positions (Å). Atoms in the order of the SMILES, hydrogens last

C1: at (0.567, -0.873, -3.939)
C2: at (0.283, -0.606, -2.658)
C3: at (0.180, 0.737, -2.122)
C4: at (-0.136, 1.023, -0.852)
O5: at (-0.439, 0.051, 0.052)
C6: at (-0.571, 0.496, 1.406)
C7: at (0.754, 0.746, 2.061)
C8: at (1.937, 0.485, 1.506)
B9: at (-1.405, -0.618, 2.177)
O10: at (-1.848, -1.724, 1.532)
O11: at (-1.664, -0.426, 3.495)
H12: at (0.729, -0.077, -4.654)
H13: at (0.642, -1.888, -4.299)
H14: at (0.127, -1.424, -1.967)
H15: at (0.371, 1.573, -2.781)
H16: at (-0.182, 2.038, -0.479)
H17: at (-1.151, 1.429, 1.419)
H18: at (0.694, 1.144, 3.067)
H19: at (2.852, 0.676, 2.046)
H20: at (2.015, 0.081, 0.508)
H21: at (-1.586, -1.695, 0.607)
H22: at (-2.171, -1.148, 3.873)

Bonds of each atom but hydrogen, with their lengths:
C1: C2 1.339, H12 1.082, H13 1.080
C2: C1 1.339, C3 1.450, H14 1.082
C3: C2 1.450, C4 1.340, H15 1.082
C4: C3 1.340, O5 1.362, H16 1.082
O5: C4 1.362, C6 1.431
C6: O5 1.431, C7 1.499, B9 1.591, H17 1.099
C7: C6 1.499, C8 1.333, H18 1.084
C8: C7 1.333, H19 1.079, H20 1.079
B9: C6 1.591, O10 1.355, O11 1.357
O10: B9 1.355, H21 0.962
O11: B9 1.357, H22 0.960

Double bonds: C1=C2, C3=C4, C7=C8

C6 [C@H]: H17, C7, B9 anticlockwise seen from O5
C3=C4 Z: C2 and O5 on the same side

SMILES: C=C/C=C\O[C@H](C=C)B(O)O


N1: at (-3.551, 0.859, -2.444)
C2: at (-2.606, 1.512, -2.325)
C3: at (-1.399, 2.310, -2.107)
C4: at (-0.648, 1.844, -0.862)
C5: at (-1.424, 1.791, 0.451)
C6: at (-0.633, 0.779, 1.287)
C7: at (-0.300, -0.332, 0.289)
C8: at (0.807, -1.289, 0.631)
C9: at (1.510, -1.216, 1.828)
C10: at (2.519, -2.139, 2.081)
N11: at (2.871, -3.109, 1.238)
C12: at (2.189, -3.173, 0.090)
C13: at (1.162, -2.305, -0.255)
C14: at (-0.100, 0.427, -1.027)
O15: at (0.376, -0.005, -2.045)
H16: at (-1.686, 3.357, -2.015)
H17: at (-0.754, 2.208, -2.979)
H18: at (0.230, 2.486, -0.739)
H19: at (-2.433, 1.416, 0.270)
H20: at (-1.506, 2.764, 0.932)
H21: at (0.288, 1.244, 1.645)
H22: at (-1.186, 0.417, 2.151)
H23: at (-1.215, -0.912, 0.111)
H24: at (1.283, -0.466, 2.573)
H25: at (3.070, -2.095, 3.013)
H26: at (2.480, -3.964, -0.589)
H27: at (0.657, -2.411, -1.204)

Bonds of each atom but hydrogen, with their lengths:
N1: C2 1.155
C2: N1 1.155, C3 1.463
C3: C2 1.463, C4 1.527, H16 1.090, H17 1.089
C4: C3 1.527, C5 1.526, C14 1.528, H18 1.095
C5: C4 1.526, C6 1.533, H19 1.092, H20 1.088
C6: C5 1.533, C7 1.530, H21 1.092, H22 1.088
C7: C6 1.530, C8 1.503, C14 1.532, H23 1.098
C8: C7 1.503, C9 1.390, C13 1.394
C9: C8 1.390, C10 1.391, H24 1.081
C10: C9 1.391, N11 1.332, H25 1.084
N11: C10 1.332, C12 1.337
C12: N11 1.337, C13 1.388, H26 1.082
C13: C8 1.394, C12 1.388, H27 1.080
C14: C4 1.528, C7 1.532, O15 1.204
O15: C14 1.204

Double bond: C14=O15
Triple bond: N1#C2
Aromatic bonds: C8:C9, C8:C13, C9:C10, C10:N11, N11:C12, C12:C13

C7 [C@H]: H23, C8, C14 anticlockwise seen from C6

SMILES: N#CC[C@H]1CC[C@H](c2ccncc2)C1=O


C1: at (0.028, -3.835, -1.340)
C2: at (-0.241, -2.687, -0.694)
C3: at (-0.433, -2.677, 0.793)
C4: at (-0.269, -1.465, -1.500)
C5: at (-0.613, -0.198, -1.198)
C6: at (-1.236, 0.335, 0.033)
O7: at (-2.064, -0.265, 0.690)
C8: at (-0.877, 1.768, 0.394)
N9: at (0.502, 2.105, 0.104)
C10: at (1.399, 1.392, 0.998)
C11: at (0.711, 3.537, 0.220)
H12: at (0.077, -4.775, -0.811)
H13: at (0.194, -3.851, -2.408)
H14: at (-1.459, -2.437, 1.059)
H15: at (-0.169, -3.649, 1.206)
H16: at (0.198, -1.922, 1.262)
H17: at (0.104, -1.613, -2.508)
H18: at (-0.410, 0.559, -1.945)
H19: at (-1.526, 2.411, -0.208)
H20: at (-1.149, 1.919, 1.448)
H21: at (1.266, 0.317, 0.878)
H22: at (1.223, 1.650, 2.053)
H23: at (2.430, 1.635, 0.747)
H24: at (0.063, 4.061, -0.481)
H25: at (1.746, 3.773, -0.024)
H26: at (0.502, 3.911, 1.234)

Bonds of each atom but hydrogen, with their lengths:
C1: C2 1.344, H12 1.080, H13 1.081
C2: C1 1.344, C3 1.499, C4 1.464
C3: C2 1.499, H14 1.087, H15 1.089, H16 1.090
C4: C2 1.464, C5 1.347, H17 1.085
C5: C4 1.347, C6 1.479, H18 1.083
C6: C5 1.479, O7 1.215, C8 1.521
O7: C6 1.215
C8: C6 1.521, N9 1.449, H19 1.094, H20 1.099
N9: C8 1.449, C10 1.453, C11 1.452
C10: N9 1.453, H21 1.090, H22 1.100, H23 1.089
C11: N9 1.452, H24 1.089, H25 1.089, H26 1.101

Double bonds: C1=C2, C4=C5, C6=O7

C4=C5 Z: C2 and C6 on the same side

SMILES: C=C(C)/C=C\C(=O)CN(C)C


C1: at (1.415, -0.669, 3.152)
C2: at (0.490, -0.338, 2.015)
O3: at (-0.673, -0.046, 2.178)
C4: at (1.095, -0.402, 0.631)
N5: at (0.120, 0.001, -0.342)
C6: at (0.363, -0.069, -1.660)
S7: at (1.802, -0.593, -2.313)
N8: at (-0.676, 0.327, -2.460)
C9: at (-1.762, 1.146, -1.997)
O10: at (-2.656, 0.442, -1.162)
H11: at (1.795, -1.684, 3.039)
H12: at (2.275, 0.000, 3.141)
H13: at (0.885, -0.577, 4.095)
H14: at (1.982, 0.234, 0.584)
H15: at (1.450, -1.420, 0.440)
H16: at (-0.824, 0.129, 0.002)
H17: at (-0.447, 0.330, -3.438)
H18: at (-2.263, 1.545, -2.879)
H19: at (-1.401, 1.971, -1.383)
H20: at (-2.969, -0.327, -1.645)

Bonds of each atom but hydrogen, with their lengths:
C1: C2 1.503, H11 1.090, H12 1.090, H13 1.086
C2: C1 1.503, O3 1.210, C4 1.512
O3: C2 1.210
C4: C2 1.512, N5 1.435, H14 1.092, H15 1.095
N5: C4 1.435, C6 1.342, H16 1.013
C6: N5 1.342, S7 1.665, N8 1.370
S7: C6 1.665
N8: C6 1.370, C9 1.437, H17 1.004
C9: N8 1.437, O10 1.411, H18 1.090, H19 1.090
O10: C9 1.411, H20 0.961

Double bonds: C2=O3, C6=S7

SMILES: CC(=O)CNC(=S)NCO